Computed conformers (gas phase, atoms numbered as in the SMILES, hydrogens last, machine-learned potential, ±0.004 eV)

**CS[C@@H]1CCc2ccccc2[C@H]1C(C)=O**

conformer,shape,relative energy (eV)
1,C1-S2-C3-C4 73°; C11-C12-C13-C14 73°,0.000
2,C1-S2-C3-C4 -72°; C11-C12-C13-C14 77°,0.011
3,C1-S2-C3-C4 -165°; C11-C12-C13-C14 7°,0.038
4,C1-S2-C3-C4 -80°; C11-C12-C13-C14 -113°,0.042
5,C1-S2-C3-C4 -163°; C11-C12-C13-C14 70°,0.060

**Oc1ccnc(-c2ccc(C(F)(F)F)cc2)n1**

conformer,shape,relative energy (eV)
1,H18-O1-C2-C3 180°; N5-C6-C7-C8 0°; C9-C10-C11-F12 31°,0.000
2,H18-O1-C2-C3 0°; N5-C6-C7-C8 179°; C9-C10-C11-F12 -31°,0.192